## Deprotonation enthalpies (computed, isolated molecules, 298.15 K, from a machine-learned potential, ±2 kJ/mol)

### COC(=O)CC=CCC=[N+]=[N-]

ion formed,atom,deprotonation enthalpy (kJ/mol)
COC(=O)[CH-]C=CCC=[N+]=[N-],C,1466

### COC(=O)CC=CCCN

ion formed,atom,deprotonation enthalpy (kJ/mol)
COC(=O)[CH-]C=CCCN,C,1484
COC(=O)CC=CCC[NH-],N,1647

### COC(=O)CC=CCCc1ccccc1

ion formed,atom,deprotonation enthalpy (kJ/mol)
COC(=O)[CH-]C=CCCc1ccccc1,C,1493

### COC(=O)CC=CCF

ion formed,atom,deprotonation enthalpy (kJ/mol)
COC(=O)[CH-]C=CCF,C,1457

### COC(=O)CC=CCN[N+](=O)[O-]

ion formed,atom,deprotonation enthalpy (kJ/mol)
COC(=O)CC=CC[N-][N+](=O)[O-],N,1423
COC(=O)[CH-]C=CCN[N+](=O)[O-],C,1440

### COC(=O)CC=CCOC(C)=O

ion formed,atom,deprotonation enthalpy (kJ/mol)
COC(=O)[CH-]C=CCOC(C)=O,C,1459
[CH2-]C(=O)OCC=CCC(=O)OC,C,1541

### COC(=O)CC=CCOP(=O)(OC)OC

ion formed,atom,deprotonation enthalpy (kJ/mol)
COC(=O)[CH-]C=CCOP(=O)(OC)OC,C,1444